**Tautomeric equilibria (computed, isolated molecules, 298.15 K, machine-learned potential, ±1.9 kJ/mol)**

| tautomer A | tautomer B | ΔH (A to B) (kJ/mol) | ΔG (A to B) (kJ/mol) | B at equilibrium (%) |
| --- | --- | --- | --- | --- |
| C#CC1COC(C(=O)OC)C1 | C#CC1COC(=C(O)OC)C1 | 105.8 | 105.5 | <1 |
| C#CC1COC(C(C)=O)C1 | C#CC1COC(C(=C)O)C1 | 45.3 | 46.5 | <1 |
| C#CC1COC(C(C)=O)C1 | C#CC1COC(=C(C)O)C1 | 27.9 | 27.4 | <1 |
| C#CC1COC(NC(C)=O)C1 | C#CC1COC(NC(=C)O)C1 | 100.3 | 105.2 | <1 |
| C#CC1COC(NC(C)=O)C1 | C#CC1COC(N=C(C)O)C1 | 37.2 | 41.1 | <1 |
| C#CC1COC(OC(C)=O)C1 | C#CC1COC(OC(=C)O)C1 | 102.8 | 106.9 | <1 |
| C#CC1COC([N+](=O)[O-])C1 | C#CC1C=C([NH+]([O-])O)OC1 | 162.3 | 159.8 | <1 |
| C#CC1COC([N+](=O)[O-])C1 | C#CC1COC(=[N+]([O-])O)C1 | 63.4 | 62.8 | <1 |
| C=CC1CC(C(C)=O)CO1 | C=CC1CC(C(=C)O)CO1 | 44.4 | 49.6 | <1 |
| C=CC1CC(C(C)=O)CO1 | C=CC1CC(=C(C)O)CO1 | 39.8 | 41.0 | <1 |
| C=CC1CC(C=O)CO1 | C=CC1CC(=CO)CO1 | 33.6 | 32.8 | <1 |
| C=CC1COC(C(=O)O)C1 | C=CC1COC(=C(O)O)C1 | 103.9 | 100.3 | <1 |